**Heats of reaction (computed, isolated molecules, 298.15 K, ±2 kJ/mol)**

{"reaction": "CP(C)CC(F)[SiH3] + methane (C) → CC(F)[SiH3] + CP(C)C", "type": "exchange of groups with methane", "delta_h_kj_per_mol": 6.6, "gibbs_energy_of_reaction_kj_per_mol": 0.2}
{"reaction": "CP(C)CC(F)[SiH3] + methane (C) → CCP(C)C + FC[SiH3]", "type": "exchange of groups with methane", "delta_h_kj_per_mol": 26.2, "gibbs_energy_of_reaction_kj_per_mol": 16.6}
{"reaction": "CS(=O)(=O)C(F)CCN + methane (C) → CCC(F)S(C)(=O)=O + methylamine (CN)", "type": "exchange of groups with methane", "delta_h_kj_per_mol": 23.8, "gibbs_energy_of_reaction_kj_per_mol": 15.0}
{"reaction": "CS(=O)(=O)C(F)CCN + methane (C) → CC(F)S(C)(=O)=O + ethylamine (CCN)", "type": "exchange of groups with methane", "delta_h_kj_per_mol": 15.7, "gibbs_energy_of_reaction_kj_per_mol": 6.7}